Conformers, computed (isolated molecules, atoms numbered as in the SMILES, hydrogens last, ±0.1 kcal/mol)

C#C[C@@H](C=C)OC(=O)CC1CC1:

conformer: shape, energy above the lowest (kcal/mol)
1: C2-C3-C4-C5 -4°; C2-C3-O6-C7 81°; C3-O6-C7-O8 4°; O6-C7-C9-C10 -169°; C7-C9-C10-C11 158°, 0.00
2: C2-C3-C4-C5 -130°; C2-C3-O6-C7 153°; C3-O6-C7-O8 -4°; O6-C7-C9-C10 169°; C7-C9-C10-C11 -87°, 0.00
3: C2-C3-C4-C5 -1°; C2-C3-O6-C7 152°; C3-O6-C7-O8 -1°; O6-C7-C9-C10 148°; C7-C9-C10-C11 -158°, 0.01
4: C2-C3-C4-C5 -132°; C2-C3-O6-C7 153°; C3-O6-C7-O8 -4°; O6-C7-C9-C10 -66°; C7-C9-C10-C11 -147°, 0.03
5: C2-C3-C4-C5 -130°; C2-C3-O6-C7 150°; C3-O6-C7-O8 -1°; O6-C7-C9-C10 67°; C7-C9-C10-C11 147°, 0.12

C#C[C@@H](C=C)OC(=O)CCC(C)=O:

1: C2-C3-C4-C5 -5°; C2-C3-O6-C7 81°; C3-O6-C7-O8 3°; O6-C7-C9-C10 175°; C7-C9-C10-C11 -68°, 0.00
2: C2-C3-C4-C5 129°; C2-C3-O6-C7 92°; C3-O6-C7-O8 1°; O6-C7-C9-C10 -157°; C7-C9-C10-C11 64°, 0.24
3: C2-C3-C4-C5 -4°; C2-C3-O6-C7 82°; C3-O6-C7-O8 3°; O6-C7-C9-C10 180°; C7-C9-C10-C11 180°, 0.83
4: C2-C3-C4-C5 1°; C2-C3-O6-C7 154°; C3-O6-C7-O8 0°; O6-C7-C9-C10 177°; C7-C9-C10-C11 179°, 0.86
5: C2-C3-C4-C5 125°; C2-C3-O6-C7 82°; C3-O6-C7-O8 2°; O6-C7-C9-C10 -179°; C7-C9-C10-C11 180°, 1.33

C#C[C@@H](C=C)OC(=O)CCO:

1: C2-C3-C4-C5 -4°; C2-C3-O6-C7 80°; C3-O6-C7-O8 1°; O6-C7-C9-C10 173°; C7-C9-C10-O11 63°; hydrogen bond O11-H···O8 2.16 Å, 0.00
2: C2-C3-C4-C5 -131°; C2-C3-O6-C7 151°; C3-O6-C7-O8 -4°; O6-C7-C9-C10 171°; C7-C9-C10-O11 64°; hydrogen bond O11-H···O8 2.15 Å, 0.01
3: C2-C3-C4-C5 125°; C2-C3-O6-C7 81°; C3-O6-C7-O8 1°; O6-C7-C9-C10 174°; C7-C9-C10-O11 63°; hydrogen bond O11-H···O8 2.17 Å, 0.59
4: C2-C3-C4-C5 -5°; C2-C3-O6-C7 85°; C3-O6-C7-O8 1°; O6-C7-C9-C10 -142°; C7-C9-C10-O11 69°, 2.41
5: C2-C3-C4-C5 -123°; C2-C3-O6-C7 81°; C3-O6-C7-O8 1°; O6-C7-C9-C10 -49°; C7-C9-C10-O11 75°, 2.41

C#C[C@@H](C=C)OC(=O)CS:

1: C2-C3-C4-C5 -130°; C2-C3-O6-C7 153°; C3-O6-C7-O8 -6°; O6-C7-C9-S10 -96°; C7-C9-S10-H18 -61°, 0.00
2: C2-C3-C4-C5 -4°; C2-C3-O6-C7 80°; C3-O6-C7-O8 4°; O6-C7-C9-S10 -151°; C7-C9-S10-H18 -41°, 0.24
3: C2-C3-C4-C5 -1°; C2-C3-O6-C7 153°; C3-O6-C7-O8 2°; O6-C7-C9-S10 -145°; C7-C9-S10-H18 -46°, 0.25
4: C2-C3-C4-C5 -3°; C2-C3-O6-C7 87°; C3-O6-C7-O8 0°; O6-C7-C9-S10 -68°; C7-C9-S10-H18 66°, 0.25
5: C2-C3-C4-C5 -121°; C2-C3-O6-C7 81°; C3-O6-C7-O8 1°; O6-C7-C9-S10 153°; C7-C9-S10-H18 40°, 0.80

C#C[C@@H](C=C)OC(=O)C[Si](C)(C)C:

1: C2-C3-C4-C5 -130°; C2-C3-O6-C7 150°; C3-O6-C7-O8 -3°; O6-C7-C9-Si10 -99°; C7-C9-Si10-C11 -68°, 0.00
2: C2-C3-C4-C5 -121°; C2-C3-O6-C7 80°; C3-O6-C7-O8 4°; O6-C7-C9-Si10 90°; C7-C9-Si10-C11 58°, 0.10
3: C2-C3-C4-C5 -2°; C2-C3-O6-C7 146°; C3-O6-C7-O8 2°; O6-C7-C9-Si10 87°; C7-C9-Si10-C11 59°, 0.18
4: C2-C3-C4-C5 125°; C2-C3-O6-C7 80°; C3-O6-C7-O8 4°; O6-C7-C9-Si10 91°; C7-C9-Si10-C11 60°, 0.27
5: C2-C3-C4-C5 125°; C2-C3-O6-C7 79°; C3-O6-C7-O8 6°; O6-C7-C9-Si10 82°; C7-C9-Si10-C11 167°, 0.30

C#CCC(=O)O[C@@H](C#CC)C=C:

1: C2-C3-C4-O5 8°; C3-C4-O6-C7 -176°; C4-O6-C7-C8 82°; O6-C7-C11-C12 -126°, 0.00
2: C2-C3-C4-O5 -5°; C3-C4-O6-C7 177°; C4-O6-C7-C8 151°; O6-C7-C11-C12 112°, 0.06
3: C2-C3-C4-O5 115°; C3-C4-O6-C7 176°; C4-O6-C7-C8 153°; O6-C7-C11-C12 112°, 0.21
4: C2-C3-C4-O5 124°; C3-C4-O6-C7 -180°; C4-O6-C7-C8 154°; O6-C7-C11-C12 -121°, 0.27
5: C2-C3-C4-O5 130°; C3-C4-O6-C7 -179°; C4-O6-C7-C8 84°; O6-C7-C11-C12 6°, 0.37